Electron affinities of radicals, calculated (gas phase, 298.15 K, ±0.5 kcal/mol)

| radical | anion | electron affinity (kcal/mol) |
| --- | --- | --- |
| CCC(CC[NH])CCN(C)C | CCC(CC[NH-])CCN(C)C | 21.9 |
| [CH2]C(=O)OCCC(CC)SC | [CH2-]C(=O)OCCC(CC)SC | 44.9 |
| CCC(C[CH]S(C)(=O)=O)CC(C)(C)C | CCC(C[CH-]S(C)(=O)=O)CC(C)(C)C | 48.8 |
| [CH2]S(=O)(=O)CCC(CC)CC(C)(C)C | [CH2-]S(=O)(=O)CCC(CC)CC(C)(C)C | 54.5 |
| CCC(CN)CC[O] | CCC(CN)CC[O-] | 50.4 |
| CC[C](CSC)S(C)(=O)=O | CC[C-](CSC)S(C)(=O)=O | 46.7 |
| [CH2]S(=O)(=O)C(CC)CSC | [CH2-]S(=O)(=O)C(CC)CSC | 55.4 |
| CCC([O])CCF | CCC([O-])CCF | 52.1 |
| CCC[C](C#N)CCC(C)=O | CCC[C-](C#N)CCC(C)=O | 32.4 |
| CCCC(C#N)C[CH]C(C)=O | CCCC(C#N)C[CH-]C(C)=O | 51.9 |
| [CH2]C(=O)CCC(C#N)CCC | [CH2-]C(=O)CCC(C#N)CCC | 52.3 |
| CCC[C](C=O)CCCO | CCC[C-](C=O)CCCO | 44.9 |
| CCCC(C=O)CCC[O] | CCCC(C=O)CCC[O-] | 53.9 |
| CCC[C](CC(C)C)C(=O)OC | CCC[C-](CC(C)C)C(=O)OC | 35.1 |
| CCCC([CH]C(N)=O)C(F)(F)F | CCCC([CH-]C(N)=O)C(F)(F)F | 47.1 |
| CCCC(CC([NH])=O)C(F)(F)F | CCCC(CC([NH-])=O)C(F)(F)F | 75.5 |